Computed reaction energies (gas phase, 298.15 K, from a machine-learned potential, ±0.4 kcal/mol)

{"reaction": "CC(=O)CP + hydrogen ([H][H]) ⇌ CC(O)CP", "type": "hydrogenation of the C=O bond", "reaction_enthalpy_kcal_per_mol": -13.4, "gibbs_energy_of_reaction_kcal_per_mol": -4.1}